Computed effects of one substituent (gas phase, 298.15 K, ±0.6 kcal/mol):

**Bond dissociation enthalpy**

substituent: molecule, product, bond dissociation enthalpy (kcal/mol)
cyclopropyl: COP(=O)(OC)c1ccc(C2CC2)cc1, COP(=O)(OC)c1c[c]c(C2CC2)cc1 + [H], 112.2
phenyl: COP(=O)(OC)c1ccc(-c2ccccc2)cc1, COP(=O)(OC)c1c[c]c(-c2ccccc2)cc1 + [H], 112.8
H: COP(=O)(OC)c1ccccc1, COP(=O)(OC)c1c[c]ccc1 + [H], 112.8
hydroxymethyl: COP(=O)(OC)c1ccc(CO)cc1, COP(=O)(OC)c1c[c]c(CO)cc1 + [H], 113.2
acetoxy: COP(=O)(OC)c1ccc(OC(C)=O)cc1, COP(=O)(OC)c1c[c]c(OC(C)=O)cc1 + [H], 113.7
ethynyl: C#Cc1ccc(P(=O)(OC)OC)cc1, C#Cc1[c]cc(P(=O)(OC)OC)cc1 + [H], 114.1
bromo: COP(=O)(OC)c1ccc(Br)cc1, COP(=O)(OC)c1c[c]c(Br)cc1 + [H], 114.2
methoxy: COc1ccc(P(=O)(OC)OC)cc1, COc1[c]cc(P(=O)(OC)OC)cc1 + [H], 114.9

**Loss of hydrogen bromide**

substituent: molecule, product, reaction enthalpy (kcal/mol)
H: CCC(Br)C(N)=O, CC=CC(N)=O + Br, 14.4
phenyl: NC(=O)C(Br)CCc1ccccc1, NC(=O)C=CCc1ccccc1 + Br, 15.2
4-cyanophenyl: N#Cc1ccc(CCC(Br)C(N)=O)cc1, N#Cc1ccc(CC=CC(N)=O)cc1 + Br, 15.4
cyclobutyl: NC(=O)C(Br)CCC1CCC1, NC(=O)C=CCC1CCC1 + Br, 15.4
2-furyl: NC(=O)C(Br)CCc1ccco1, NC(=O)C=CCc1ccco1 + Br, 15.7
dimethylamino: CN(C)CCC(Br)C(N)=O, CN(C)CC=CC(N)=O + Br, 15.9
formyl: NC(=O)C(Br)CCC=O, NC(=O)C=CCC=O + Br, 16.0
acetamido: CC(=O)NCCC(Br)C(N)=O, CC(=O)NCC=CC(N)=O + Br, 16.3

**Proton affinity**

substituent: molecule, product, proton affinity (kcal/mol)
nitro: O=[N+]([O-])CC(O)C[N+](=O)[O-], O=[N+]([O-])CC([OH2+])C[N+](=O)[O-], 187.0
mercapto: O=[N+]([O-])CC(O)CS, O=[N+]([O-])CC([OH2+])CS, 190.6
ethynyl: C#CCC(O)C[N+](=O)[O-], C#CCC([OH2+])C[N+](=O)[O-], 190.7
hydroxy: O=[N+]([O-])CC(O)CO, O=[N+]([O-])CC([OH2+])CO, 194.2
vinyl: C=CCC(O)C[N+](=O)[O-], C=CCC([OH2+])C[N+](=O)[O-], 194.6
methylthio: CSCC(O)C[N+](=O)[O-], CSCC([OH2+])C[N+](=O)[O-], 195.3
tert-butyl: CC(C)(C)CC(O)C[N+](=O)[O-], CC(C)(C)CC([OH2+])C[N+](=O)[O-], 195.6
formyl: O=CCC(O)C[N+](=O)[O-], O=CCC([OH2+])C[N+](=O)[O-], 195.9
methoxy: COCC(O)C[N+](=O)[O-], COCC([OH2+])C[N+](=O)[O-], 196.1
cyclopropyl: O=[N+]([O-])CC(O)CC1CC1, O=[N+]([O-])CC([OH2+])CC1CC1, 196.4
methylsulfonyl: CS(=O)(=O)CC(O)C[N+](=O)[O-], CS(=O)(=O)CC([OH2+])C[N+](=O)[O-], 196.6
benzyl: O=[N+]([O-])CC(O)CCc1ccccc1, O=[N+]([O-])CC([OH2+])CCc1ccccc1, 201.0